Calculated enthalpies of homolysis (isolated molecules, 298.15 K, from a machine-learned potential, ±0.5 kcal/mol)

**C=CCCOCN(C)C**

bond,radicals formed,enthalpy of homolysis (kcal/mol)
C-C,vinyl radical ([CH]=C) + [CH2]COCN(C)C,101.2
C-C,allyl radical ([CH2]C=C) + [CH2]OCN(C)C,71.8
C-O,[CH2]CC=C + CN(C)C[O],85.6
C-O,C=CCC[O] + [CH2]N(C)C,81.6
C-N,[CH2]OCCC=C + C[N]C,80.4
C-N,C=CCCOC[N]C + methyl radical ([CH3]),80.1
C-H,[CH]=CCCOCN(C)C + hydrogen atom ([H]),111.0
C-H,C=[C]CCOCN(C)C + hydrogen atom ([H]),108.1
C-H,C=C[CH]COCN(C)C + hydrogen atom ([H]),86.9
C-H,C=CC[CH]OCN(C)C + hydrogen atom ([H]),95.2
C-H,C=CCCO[CH]N(C)C + hydrogen atom ([H]),93.5
C-H,[CH2]N(C)COCCC=C + hydrogen atom ([H]),92.7

**dimethyl sulfide (CSC)**

bond,radicals formed,enthalpy of homolysis (kcal/mol)
C-S,methyl radical ([CH3]) + C[S],72.8
C-H,[CH2]SC + hydrogen atom ([H]),93.5

**c1ccc(-c2cc3ccccc3[nH]2)cc1**

bond,radicals formed,enthalpy of homolysis (kcal/mol)
C-C,phenyl radical ([c]1ccccc1) + [c]1cc2ccccc2[nH]1,126.1
C-H,[c]1ccc(-c2cc3ccccc3[nH]2)cc1 + hydrogen atom ([H]),113.0
C-H,[c]1cccc(-c2cc3ccccc3[nH]2)c1 + hydrogen atom ([H]),112.6
C-H,[c]1ccccc1-c1cc2ccccc2[nH]1 + hydrogen atom ([H]),111.5
C-H,[c]1c(-c2ccccc2)[nH]c2ccccc12 + hydrogen atom ([H]),119.5
C-H,[c]1cccc2[nH]c(-c3ccccc3)cc12 + hydrogen atom ([H]),113.1
C-H,[c]1ccc2[nH]c(-c3ccccc3)cc2c1 + hydrogen atom ([H]),113.0
C-H,[c]1ccc2cc(-c3ccccc3)[nH]c2c1 + hydrogen atom ([H]),112.9
C-H,[c]1cccc2cc(-c3ccccc3)[nH]c12 + hydrogen atom ([H]),113.5
N-H,C1=C(c2ccccc2)[N]c2ccccc21 + hydrogen atom ([H]),90.3

**CC(=O)OCNC(=O)CC1CC1**

bond,radicals formed,enthalpy of homolysis (kcal/mol)
C-C,methyl radical ([CH3]) + O=[C]OCNC(=O)CC1CC1,95.0
C-O,acetyl radical (C[C]=O) + [O]CNC(=O)CC1CC1,100.3
C-O,CC([O])=O + [CH2]NC(=O)CC1CC1,85.5
C-N,[CH2]OC(C)=O + [NH]C(=O)CC1CC1,99.4
C-N,CC(=O)OC[NH] + O=[C]CC1CC1,98.8
C-C,CC(=O)OCN[C]=O + [CH2]C1CC1,85.6
C-C,[CH2]C(=O)NCOC(C)=O + [CH]1CC1,94.9
C-H,[CH2]C(=O)OCNC(=O)CC1CC1 + hydrogen atom ([H]),98.5
C-H,CC(=O)O[CH]NC(=O)CC1CC1 + hydrogen atom ([H]),97.1
N-H,CC(=O)OC[N]C(=O)CC1CC1 + hydrogen atom ([H]),110.6
C-H,CC(=O)OCNC(=O)[CH]C1CC1 + hydrogen atom ([H]),90.5
C-H,CC(=O)OCNC(=O)C[C]1CC1 + hydrogen atom ([H]),105.5
C-H,CC(=O)OCNC(=O)CC1[CH]C1 + hydrogen atom ([H]),108.1

**c1ccc2c(c1)CS2**

bond,radicals formed,enthalpy of homolysis (kcal/mol)
C-H,[c]1ccc2c(c1)CS2 + hydrogen atom ([H]),112.9
C-H,[c]1ccc2c(c1)SC2 + hydrogen atom ([H]),112.3
C-H,[c]1cccc2c1SC2 + hydrogen atom ([H]),113.6
C-H,[c]1cccc2c1CS2 + hydrogen atom ([H]),112.9
C-H,[CH]1Sc2ccccc21 + hydrogen atom ([H]),91.5

**CN(C)COC(=N)CBr**

bond,radicals formed,enthalpy of homolysis (kcal/mol)
C-N,methyl radical ([CH3]) + C[N]COC(=N)CBr,81.6
C-N,C[N]C + [CH2]OC(=N)CBr,83.9
C-O,[CH2]N(C)C + N=C([O])CBr,78.9
C-O,CN(C)C[O] + N=[C]CBr,99.7
C-C,CN(C)CO[C]=N + [CH2]Br,91.0
C-Br,[CH2]C(=N)OCN(C)C + bromine atom ([Br]),63.3
C-H,[CH2]N(C)COC(=N)CBr + hydrogen atom ([H]),93.7
C-H,CN(C)[CH]OC(=N)CBr + hydrogen atom ([H]),96.5
N-H,CN(C)COC(=[N])CBr + hydrogen atom ([H]),99.3
C-H,CN(C)COC(=N)[CH]Br + hydrogen atom ([H]),92.9